## Bond strengths (computed, gas phase, 298.15 K, ±2 kJ/mol)

### C=CC=C(C#CC)C(=O)c1ccco1

bond	radicals formed	bond dissociation enthalpy (kJ/mol)
C-C	vinyl radical, [CH]=C + [CH]=C(C#CC)C(=O)c1ccco1	505
C-C	C=CC=[C]C(=O)c1ccco1 + [C]#CC	574
C-C	[C]#CC(=CC=C)C(=O)c1ccco1 + methyl radical, [CH3]	505
C-C	C=CC=[C]C#CC + O=[C]c1ccco1	363
C-C	C=CC=C([C]=O)C#CC + [c]1ccco1	437
C-H	[CH]=CC=C(C#CC)C(=O)c1ccco1 + hydrogen atom, [H]	471
C-H	C=[C]C=C(C#CC)C(=O)c1ccco1 + hydrogen atom, [H]	393
C-H	C=C[C]=C(C#CC)C(=O)c1ccco1 + hydrogen atom, [H]	442
C-H	[CH2]C#CC(=CC=C)C(=O)c1ccco1 + hydrogen atom, [H]	362
C-H	C=CC=C(C#CC)C(=O)c1[c]cco1 + hydrogen atom, [H]	493
C-H	C=CC=C(C#CC)C(=O)c1c[c]co1 + hydrogen atom, [H]	502
C-H	C=CC=C(C#CC)C(=O)c1cc[c]o1 + hydrogen atom, [H]	500

### COc1cccc(C(=O)CC(=O)O)c1

bond	radicals formed	bond dissociation enthalpy (kJ/mol)
C-O	methyl radical, [CH3] + [O]c1cccc(C(=O)CC(=O)O)c1	283
C-O	methoxy radical, C[O] + O=C(O)CC(=O)c1c[c]ccc1	431
C-C	COc1c[c]ccc1 + O=[C]CC(=O)O	419
C-C	COc1cccc([C]=O)c1 + [CH2]C(=O)O	331
C-C	[CH2]C(=O)c1cccc(OC)c1 + O=[C]O	358
C-O	COc1cccc(C(=O)C[C]=O)c1 + hydroxyl radical, [OH]	459
C-H	[CH2]Oc1cccc(C(=O)CC(=O)O)c1 + hydrogen atom, [H]	414
C-H	COc1[c]ccc(C(=O)CC(=O)O)c1 + hydrogen atom, [H]	476
C-H	COc1c[c]cc(C(=O)CC(=O)O)c1 + hydrogen atom, [H]	474
C-H	COc1cc[c]c(C(=O)CC(=O)O)c1 + hydrogen atom, [H]	473
C-H	COc1cccc(C(=O)[CH]C(=O)O)c1 + hydrogen atom, [H]	382
O-H	COc1cccc(C(=O)CC([O])=O)c1 + hydrogen atom, [H]	463
C-H	COc1[c]c(C(=O)CC(=O)O)ccc1 + hydrogen atom, [H]	475

### OCCC1=CC1c1ccco1

bond	radicals formed	bond dissociation enthalpy (kJ/mol)
C-O	hydroxyl radical, [OH] + [CH2]CC1=CC1c1ccco1	409
C-C	[CH2]O + [CH2]C1=CC1c1ccco1	317
C-C	[CH2]CO + [C]1=CC1c1ccco1	426
C-C	OCCC1=C[CH]1 + [c]1ccco1	484
O-H	[O]CCC1=CC1c1ccco1 + hydrogen atom, [H]	454
C-H	O[CH]CC1=CC1c1ccco1 + hydrogen atom, [H]	402
C-H	OC[CH]C1=CC1c1ccco1 + hydrogen atom, [H]	368
C-H	OCCC1=[C]C1c1ccco1 + hydrogen atom, [H]	439
C-H	OCCC1=C[C]1c1ccco1 + hydrogen atom, [H]	386
C-H	OCCC1=CC1c1[c]cco1 + hydrogen atom, [H]	503
C-H	OCCC1=CC1c1c[c]co1 + hydrogen atom, [H]	501
C-H	OCCC1=CC1c1cc[c]o1 + hydrogen atom, [H]	503

### CSc1cccc(C(=O)CNC(C)=O)c1

bond	radicals formed	bond dissociation enthalpy (kJ/mol)
C-S	methyl radical, [CH3] + CC(=O)NCC(=O)c1cccc([S])c1	288
C-S	C[S] + CC(=O)NCC(=O)c1c[c]ccc1	364
C-C	CSc1c[c]ccc1 + CC(=O)NC[C]=O	423
C-C	CSc1cccc([C]=O)c1 + [CH2]NC(C)=O	333
C-N	[CH2]C(=O)c1cccc(SC)c1 + CC([NH])=O	383
C-N	CSc1cccc(C(=O)C[NH])c1 + acetyl radical, C[C]=O	409
C-C	CSc1cccc(C(=O)CN[C]=O)c1 + methyl radical, [CH3]	373
C-H	[CH2]Sc1cccc(C(=O)CNC(C)=O)c1 + hydrogen atom, [H]	396
C-H	CSc1[c]ccc(C(=O)CNC(C)=O)c1 + hydrogen atom, [H]	472
C-H	CSc1c[c]cc(C(=O)CNC(C)=O)c1 + hydrogen atom, [H]	473
C-H	CSc1cc[c]c(C(=O)CNC(C)=O)c1 + hydrogen atom, [H]	473
C-H	CSc1cccc(C(=O)[CH]NC(C)=O)c1 + hydrogen atom, [H]	338
N-H	CSc1cccc(C(=O)C[N]C(C)=O)c1 + hydrogen atom, [H]	456
C-H	[CH2]C(=O)NCC(=O)c1cccc(SC)c1 + hydrogen atom, [H]	412
C-H	CSc1[c]c(C(=O)CNC(C)=O)ccc1 + hydrogen atom, [H]	474

### O=C(O)COC(=O)NCCO

bond	radicals formed	bond dissociation enthalpy (kJ/mol)
C-O	O=[C]COC(=O)NCCO + hydroxyl radical, [OH]	463
C-C	O=[C]O + [CH2]OC(=O)NCCO	382
C-O	[CH2]C(=O)O + [O]C(=O)NCCO	354
C-O	[O]CC(=O)O + O=[C]NCCO	428
C-N	O=[C]OCC(=O)O + [NH]CCO	438
C-N	[NH]C(=O)OCC(=O)O + [CH2]CO	418
C-C	[CH2]NC(=O)OCC(=O)O + [CH2]O	351
C-O	[CH2]CNC(=O)OCC(=O)O + hydroxyl radical, [OH]	407
O-H	[O]C(=O)COC(=O)NCCO + hydrogen atom, [H]	470
C-H	O=C(O)[CH]OC(=O)NCCO + hydrogen atom, [H]	392
N-H	O=C(O)COC(=O)[N]CCO + hydrogen atom, [H]	455
C-H	O=C(O)COC(=O)N[CH]CO + hydrogen atom, [H]	402
C-H	O=C(O)COC(=O)NC[CH]O + hydrogen atom, [H]	395
O-H	[O]CCNC(=O)OCC(=O)O + hydrogen atom, [H]	447

### OCC1CN1c1ccc(F)cc1

bond	radicals formed	bond dissociation enthalpy (kJ/mol)
C-O	hydroxyl radical, [OH] + [CH2]C1CN1c1ccc(F)cc1	392
C-C	[CH2]O + Fc1ccc(N2[CH]C2)cc1	398
C-N	OCC1C[N]1 + Fc1cc[c]cc1	405
C-F	OCC1CN1c1cc[c]cc1 + fluorine atom, [F]	529
O-H	[O]CC1CN1c1ccc(F)cc1 + hydrogen atom, [H]	449
C-H	O[CH]C1CN1c1ccc(F)cc1 + hydrogen atom, [H]	386
C-H	OC[C]1CN1c1ccc(F)cc1 + hydrogen atom, [H]	439
C-H	OCC1[CH]N1c1ccc(F)cc1 + hydrogen atom, [H]	440
C-H	OCC1CN1c1[c]cc(F)cc1 + hydrogen atom, [H]	477
C-H	OCC1CN1c1c[c]c(F)cc1 + hydrogen atom, [H]	482